Vibrations, calculated (isolated molecules, harmonic)

NCc1ncccc1Cc1ccccc1, C13H14N2:

Frequencies (harmonic, cm-1): 33, 51, 58, 97, 118, 192, 220, 264, 295, 351, 355, 409, 415, 460, 471, 523, 572, 612, 627, 635, 710, 729, 769, 792, 806, 842, 860, 865, 895, 916, 929, 953, 965, 989, 996, 1006, 1019, 1050, 1077, 1098, 1101, 1109, 1169, 1172, 1176, 1201, 1215, 1227, 1259, 1274, 1305, 1325, 1346, 1370, 1372, 1395, 1474, 1483, 1489, 1491, 1499, 1532, 1618, 1632, 1634, 1652, 1659, 3038, 3072, 3084, 3123, 3170, 3171, 3172, 3174, 3188, 3198, 3208, 3209, 3486, 3572
Zero-point energy: 640.4 kJ/mol
Entropy at 298.15 K (vibrations below 60 cm^-1 counted as 60): 470.4 J/(mol K)
Rotational constants (GHz): 1.181, 0.420, 0.376

NC/C=C\C(=O)OCC=O, C6H9NO3:

Frequencies (harmonic, cm-1): 22, 43, 60, 82, 149, 172, 224, 266, 306, 337, 375, 407, 506, 648, 660, 708, 776, 830, 861, 895, 938, 1018, 1062, 1066, 1070, 1106, 1114, 1176, 1216, 1244, 1291, 1328, 1357, 1392, 1414, 1451, 1468, 1493, 1666, 1695, 1770, 1795, 2947, 3040, 3081, 3085, 3148, 3162, 3209, 3507, 3593
Zero-point energy: 396.2 kJ/mol
Entropy at 298.15 K (vibrations below 60 cm^-1 counted as 60): 438.2 J/(mol K)
Rotational constants (GHz): 3.128, 0.569, 0.507

CC(=O)NC[P@@H]C1CC1, C6H12NOP:

Frequencies (harmonic, cm-1): 36, 48, 56, 72, 102, 146, 277, 278, 304, 366, 443, 461, 594, 629, 648, 702, 757, 781, 818, 851, 876, 921, 949, 999, 1020, 1057, 1062, 1080, 1087, 1121, 1130, 1200, 1223, 1258, 1284, 1321, 1324, 1406, 1451, 1474, 1480, 1495, 1508, 1550, 1745, 2372, 3055, 3056, 3123, 3141, 3144, 3144, 3148, 3160, 3232, 3244, 3653
Zero-point energy: 459.8 kJ/mol
Entropy at 298.15 K (vibrations below 60 cm^-1 counted as 60): 439.8 J/(mol K)
Rotational constants (GHz): 2.084, 0.872, 0.726

C[C@@H]1CNC[C@@H](N(C)C)C1, C8H18N2:

Frequencies (harmonic, cm-1): 49, 99, 156, 198, 213, 236, 266, 294, 327, 338, 396, 421, 434, 481, 491, 527, 657, 758, 818, 874, 886, 900, 952, 959, 997, 1034, 1041, 1066, 1080, 1102, 1120, 1146, 1157, 1172, 1202, 1213, 1253, 1286, 1297, 1310, 1326, 1355, 1364, 1376, 1388, 1394, 1416, 1418, 1442, 1473, 1484, 1487, 1496, 1498, 1500, 1507, 1510, 1512, 1514, 1526, 2884, 2929, 2936, 3016, 3023, 3027, 3031, 3035, 3078, 3084, 3090, 3094, 3105, 3106, 3110, 3142, 3144, 3524
Zero-point energy: 685.2 kJ/mol
Entropy at 298.15 K (vibrations below 60 cm^-1 counted as 60): 418.2 J/(mol K)
Rotational constants (GHz): 2.223, 0.915, 0.742